Enthalpies of homolysis of NC(=O)CC(=O)C=CCCO, calculated (isolated molecules, 298.15 K, machine-learned potential, ±0.5 kcal/mol):

bond: radicals formed, enthalpy of homolysis (kcal/mol)
C-N: [NH2] + O=[C]CC(=O)C=CCCO, 102.4
C-C: N[C]=O + [CH2]C(=O)C=CCCO, 83.5
C-C: [CH2]C(N)=O + O=[C]C=CCCO, 82.6
C-C: NC(=O)C[C]=O + [CH]=CCCO, 99.5
C-C: [CH]=CC(=O)CC(N)=O + [CH2]CO, 103.9
C-C: [CH2]C=CC(=O)CC(N)=O + [CH2]O, 71.7
C-O: [CH2]CC=CC(=O)CC(N)=O + [OH], 96.4
N-H: [NH]C(=O)CC(=O)C=CCCO + [H], 115.3
C-H: NC(=O)[CH]C(=O)C=CCCO + [H], 92.2
C-H: NC(=O)CC(=O)[C]=CCCO + [H], 111.4
C-H: NC(=O)CC(=O)C=[C]CCO + [H], 105.8
C-H: NC(=O)CC(=O)C=C[CH]CO + [H], 86.7
C-H: NC(=O)CC(=O)C=CC[CH]O + [H], 94.8
O-H: NC(=O)CC(=O)C=CCC[O] + [H], 107.2